Geometry, computed (isolated molecules, Å, at the energy minimum)

C=Cc1cccc(C)c1C(=O)OC, C11H12O2

25
C=Cc1cccc(C)c1C(=O)OC
C 0.61 -0.44 -1.39
C 0.76 -0.16 3.49
C -2.76 2.09 -0.53
H 2.35 -1.12 -2.43
H 1.84 -0.07 3.49
H 3.58 -1.73 -0.37
C 1.99 -1.14 0.94
H 2.51 -1.43 1.84
C 1.89 -0.97 -1.46
C -0.12 -0.09 -2.66
O -1.44 1.51 -0.55
H -1.16 -0.42 -2.63
C -1.37 0.27 -0.05
H -0.13 0.99 -2.82
C 0.08 -0.41 2.37
C 0.02 -0.27 -0.13
C 2.58 -1.31 -0.30
O -2.32 -0.31 0.41
H -3.44 1.47 -1.11
H 0.36 -0.56 -3.52
H 0.25 -0.03 4.43
H -3.12 2.16 0.49
H -2.65 3.07 -0.97
H -1.00 -0.46 2.41
C 0.70 -0.62 1.05

Rotational constants (GHz): 1.032, 0.753, 0.476

C=Cc1cccc(C)c1C=C, C11H12

23
C=Cc1cccc(C)c1C=C
H 2.38 -1.32 -1.18
C 0.40 -2.11 -1.34
C -0.89 1.42 0.70
C 1.98 1.00 0.08
C -0.34 1.93 1.81
C 0.95 0.00 -0.28
H 1.67 2.03 0.06
H 3.58 -0.32 0.50
H -3.02 -0.34 0.88
C -0.95 -1.88 -1.09
H -3.41 -1.36 -0.50
H 3.95 1.48 0.63
H 0.71 -3.00 -1.85
H -1.69 -2.60 -1.40
H -1.79 1.88 0.32
C -1.37 -0.72 -0.45
H -3.22 0.37 -0.71
C -2.84 -0.50 -0.18
H 0.53 1.48 2.26
C 1.33 -1.17 -0.95
C 3.23 0.70 0.42
C -0.42 0.23 -0.02
H -0.77 2.79 2.29

Rotational constants (GHz): 1.507, 1.092, 0.651

C=Cc1cccc(OC)c1C=O, C10H10O2

22
C=Cc1cccc(OC)c1C=O
H -2.25 -1.86 -1.24
C -1.13 -0.09 -0.59
H 3.83 -0.66 2.02
C 0.42 -2.10 -0.52
C 0.06 -0.72 -0.15
O 2.09 -0.66 1.02
O -0.14 -2.76 -1.38
C 0.70 1.32 1.02
H 1.39 1.88 1.63
C 3.02 0.04 1.83
H -2.73 0.85 -2.59
C -1.38 1.22 -0.19
C -2.13 -0.80 -1.41
H -0.69 2.93 0.89
H 2.58 0.34 2.78
H 3.41 0.92 1.31
C -0.48 1.92 0.59
C -2.87 -0.19 -2.34
H -2.32 1.69 -0.48
C 0.96 0.00 0.65
H 1.25 -2.53 0.05
H -3.61 -0.74 -2.90

Rotational constants (GHz): 1.519, 0.756, 0.511